Calculated conformers (isolated molecules, atoms numbered as in the SMILES, hydrogens last, ±0.004 eV):

CN(C)/C=C\C[S@](C)=O

conformer: shape, energy above the lowest (eV)
- 1: C1-N2-C4-C5 5°; C4-C5-C6-S7 91°; C5-C6-S7-C8 47°, 0.000
- 2: C1-N2-C4-C5 -155°; C4-C5-C6-S7 -83°; C5-C6-S7-C8 -63°, 0.018
- 3: C1-N2-C4-C5 148°; C4-C5-C6-S7 -87°; C5-C6-S7-C8 -178°, 0.018
- 4: C1-N2-C4-C5 150°; C4-C5-C6-S7 -81°; C5-C6-S7-C8 -64°, 0.037
- 5: C1-N2-C4-C5 23°; C4-C5-C6-S7 100°; C5-C6-S7-C8 -72°, 0.044

CN(C)C/C=C\C1CC1

- 1: C1-N2-C4-C5 -168°; N2-C4-C5-C6 -117°; C5-C6-C7-C8 144°, 0.000
- 2: C1-N2-C4-C5 -66°; N2-C4-C5-C6 100°; C5-C6-C7-C8 -144°, 0.052
- 3: C1-N2-C4-C5 -176°; N2-C4-C5-C6 35°; C5-C6-C7-C8 148°, 0.055
- 4: C1-N2-C4-C5 -171°; N2-C4-C5-C6 -130°; C5-C6-C7-C8 81°, 0.077
- 5: C1-N2-C4-C5 69°; N2-C4-C5-C6 -127°; C5-C6-C7-C8 -75°, 0.094

CN(C)C/C=C/[C@H]1CO1

- 1: C1-N2-C4-C5 67°; N2-C4-C5-C6 -125°; C5-C6-C7-C8 -70°, 0.000
- 2: C1-N2-C4-C5 77°; N2-C4-C5-C6 14°; C5-C6-C7-C8 -70°, 0.020
- 3: C1-N2-C4-C5 -75°; N2-C4-C5-C6 -15°; C5-C6-C7-C8 -71°, 0.020
- 4: C1-N2-C4-C5 169°; N2-C4-C5-C6 125°; C5-C6-C7-C8 38°, 0.047
- 5: C1-N2-C4-C5 -64°; N2-C4-C5-C6 -114°; C5-C6-C7-C8 -72°, 0.060

CN(C)C/C=C\CC(=O)O

- 1: C1-N2-C4-C5 -171°; N2-C4-C5-C6 70°; C5-C6-C7-C8 -100°; C6-C7-C8-O9 -109°; C7-C8-O10-H23 -1°; hydrogen bond O10-H···N2 1.75 Å, 0.000
- 2: C1-N2-C4-C5 -70°; N2-C4-C5-C6 -22°; C5-C6-C7-C8 -73°; C6-C7-C8-O9 -100°; C7-C8-O10-H23 0°; hydrogen bond O10-H···N2 1.75 Å, 0.127
- 3: C1-N2-C4-C5 -72°; N2-C4-C5-C6 -33°; C5-C6-C7-C8 -44°; C6-C7-C8-O9 -26°; C7-C8-O10-H23 175°, 0.171
- 4: C1-N2-C4-C5 -68°; N2-C4-C5-C6 119°; C5-C6-C7-C8 -125°; C6-C7-C8-O9 -3°; C7-C8-O10-H23 180°, 0.190
- 5: C1-N2-C4-C5 -169°; N2-C4-C5-C6 -124°; C5-C6-C7-C8 -100°; C6-C7-C8-O9 108°; C7-C8-O10-H23 178°, 0.203

CN(C)C/C=C/CO

- 1: C1-N2-C4-C5 69°; N2-C4-C5-C6 -125°; C5-C6-C7-O8 -119°; C6-C7-O8-H21 56°, 0.000
- 2: C1-N2-C4-C5 68°; N2-C4-C5-C6 -126°; C5-C6-C7-O8 119°; C6-C7-O8-H21 -55°, 0.001
- 3: C1-N2-C4-C5 75°; N2-C4-C5-C6 15°; C5-C6-C7-O8 119°; C6-C7-O8-H21 -55°, 0.040
- 4: C1-N2-C4-C5 170°; N2-C4-C5-C6 125°; C5-C6-C7-O8 -1°; C6-C7-O8-H21 179°, 0.048
- 5: C1-N2-C4-C5 67°; N2-C4-C5-C6 -126°; C5-C6-C7-O8 -116°; C6-C7-O8-H21 -63°, 0.055

CN(C)C/C=C\CO

- 1: C1-N2-C4-C5 -174°; N2-C4-C5-C6 58°; C5-C6-C7-O8 6°; C6-C7-O8-H21 -48°; hydrogen bond O8-H···N2 1.84 Å, 0.000
- 2: C1-N2-C4-C5 68°; N2-C4-C5-C6 -130°; C5-C6-C7-O8 123°; C6-C7-O8-H21 -55°, 0.132
- 3: C1-N2-C4-C5 170°; N2-C4-C5-C6 125°; C5-C6-C7-O8 -120°; C6-C7-O8-H21 56°, 0.134
- 4: C1-N2-C4-C5 70°; N2-C4-C5-C6 -122°; C5-C6-C7-O8 -117°; C6-C7-O8-H21 54°, 0.144
- 5: C1-N2-C4-C5 69°; N2-C4-C5-C6 -123°; C5-C6-C7-O8 -124°; C6-C7-O8-H21 -172°, 0.190